**Conformers (calculated, gas phase, atoms numbered as in the SMILES, hydrogens last, from a machine-learned potential, ±0.4 kJ/mol)**

**N[C@H]1[C@H](O)C[C@@H]2OCC[C@]2(Cl)[C@@H]1N[C@H](O)c1ncn[nH]1**

conformer: shape | ΔE (kJ/mol)
1: H21-N1-C2-C3 -63°; C2-C3-O4-H25 -71°; C10-C12-N13-C14 105°; C12-N13-C14-O15 -160°; N13-C14-O15-H36 41°; hydrogen bond O4-H···O7 2.28 Å; hydrogen bond N13-H···N1 2.14 Å | 0.00
2: H21-N1-C2-C3 -66°; C2-C3-O4-H25 -84°; C10-C12-N13-C14 166°; C12-N13-C14-O15 87°; N13-C14-O15-H36 -60°; N1 on C2 equatorial; O4 on C3 equatorial; O7 on C6 equatorial; C9 on C10 axial; Cl11 on C10 equatorial; N13 on C12 equatorial; hydrogen bond O15-H···N1 1.82 Å | 6.36
3: H21-N1-C2-C3 -70°; C2-C3-O4-H25 -88°; C10-C12-N13-C14 -99°; C12-N13-C14-O15 -89°; N13-C14-O15-H36 46°; N1 on C2 equatorial; O4 on C3 equatorial; O7 on C6 equatorial; C9 on C10 axial; Cl11 on C10 equatorial; N13 on C12 equatorial; hydrogen bond O15-H···N1 1.87 Å | 9.23
4: H21-N1-C2-C3 -49°; C2-C3-O4-H25 -85°; C10-C12-N13-C14 -168°; C12-N13-C14-O15 -57°; N13-C14-O15-H36 80°; N1 on C2 equatorial; O4 on C3 equatorial; O7 on C6 equatorial; C9 on C10 axial; Cl11 on C10 equatorial; N13 on C12 equatorial; hydrogen bond O15-H···N1 1.94 Å | 13.08
5: H21-N1-C2-C3 46°; C2-C3-O4-H25 178°; C10-C12-N13-C14 163°; C12-N13-C14-O15 -51°; N13-C14-O15-H36 -130°; N1 on C2 equatorial; O4 on C3 equatorial; O7 on C6 equatorial; C9 on C10 axial; Cl11 on C10 equatorial; N13 on C12 equatorial; hydrogen bond O15-H···N17 2.15 Å | 13.55

**N[C@H]1[C@H](O)C[C@@H]2OCC[C@]2(Cl)[C@@H]1N[C@@H](O)c1ncn[nH]1**

1: H21-N1-C2-C3 176°; C2-C3-O4-H25 173°; C10-C12-N13-C14 142°; C12-N13-C14-O15 97°; N13-C14-O15-H36 139°; N1 on C2 equatorial; O4 on C3 equatorial; O7 on C6 equatorial; C9 on C10 axial; Cl11 on C10 equatorial; N13 on C12 equatorial; hydrogen bond N1-H···O15 2.13 Å; hydrogen bond O15-H···N17 2.19 Å | 0.00
2: H21-N1-C2-C3 39°; C2-C3-O4-H25 -178°; C10-C12-N13-C14 -66°; C12-N13-C14-O15 109°; N13-C14-O15-H36 129°; N1 on C2 equatorial; O4 on C3 equatorial; O7 on C6 equatorial; C9 on C10 axial; Cl11 on C10 equatorial; N13 on C12 equatorial; hydrogen bond O15-H···N17 2.13 Å; hydrogen bond N20-H···N1 2.03 Å | 0.21
3: H21-N1-C2-C3 -81°; C2-C3-O4-H25 -82°; C10-C12-N13-C14 -66°; C12-N13-C14-O15 109°; N13-C14-O15-H36 128°; N1 on C2 equatorial; O4 on C3 equatorial; O7 on C6 equatorial; C9 on C10 axial; Cl11 on C10 equatorial; N13 on C12 equatorial; hydrogen bond O15-H···N17 2.12 Å; hydrogen bond N20-H···N1 2.02 Å | 2.00
4: H21-N1-C2-C3 55°; C2-C3-O4-H25 78°; C10-C12-N13-C14 108°; C12-N13-C14-O15 62°; N13-C14-O15-H36 134°; N1 on C2 equatorial; O4 on C3 equatorial; O7 on C6 equatorial; C9 on C10 axial; Cl11 on C10 equatorial; N13 on C12 equatorial; hydrogen bond N13-H···N1 2.22 Å; hydrogen bond O15-H···N17 2.16 Å | 5.28